Reaction thermochemistry, computed (isolated molecules, 298.15 K, ±0.03 eV):

reaction	type	heat of reaction (eV)
c1ccc(ON2CCCO2)cc1 + chlorine, ClCl → ClC1CCON1Oc1ccccc1 + hydrogen chloride, Cl	chlorination of a saturated carbon	-1.216
c1ccc(ON2CCCO2)cc1 + nitric acid, O[N+](=O)[O-] → O=[N+]([O-])c1cccc(ON2CCCO2)c1 + water, O	nitration of the aromatic ring with nitric acid	-1.345
c1ccc(ON2CCCO2)cc1 + chlorine, ClCl → ClC1CCN(Oc2ccccc2)O1 + hydrogen chloride, Cl	chlorination of a saturated carbon	-1.357
c1ccc(ON2CCCO2)cc1 + chlorine, ClCl → Clc1cccc(ON2CCCO2)c1 + hydrogen chloride, Cl	chlorination of the aromatic ring	-1.283
c1ccc(ON2CCCO2)cc1 + nitric acid, O[N+](=O)[O-] → O=[N+]([O-])c1ccc(ON2CCCO2)cc1 + water, O	nitration of the aromatic ring with nitric acid	-1.387
c1ccc(ON2CCCO2)cc1 + chlorine, ClCl → Clc1ccccc1ON1CCCO1 + hydrogen chloride, Cl	chlorination of the aromatic ring	-1.228